## Conformers of CS/C=C\[C@H](O)[C@H]1CO1, computed (gas phase, atoms numbered as in the SMILES, hydrogens last, ±0.4 kJ/mol)

| conformer | shape | relative energy (kJ/mol) |
| --- | --- | --- |
| 1 | C1-S2-C3-C4 154°; C3-C4-C5-O6 -152°; C4-C5-O6-H16 -165°; C4-C5-C7-C8 87°; hydrogen bond O6-H···O9 2.21 Å | 0.00 |
| 2 | C1-S2-C3-C4 156°; C3-C4-C5-O6 -147°; C4-C5-O6-H16 -73°; C4-C5-C7-C8 -19° | 7.05 |
| 3 | C1-S2-C3-C4 158°; C3-C4-C5-O6 -139°; C4-C5-O6-H16 56°; C4-C5-C7-C8 -38° | 9.30 |
| 4 | C1-S2-C3-C4 152°; C3-C4-C5-O6 -135°; C4-C5-O6-H16 54°; C4-C5-C7-C8 -143° | 11.18 |